# Computed conformers (gas phase, atoms numbered as in the SMILES, hydrogens last, ±0.4 kJ/mol)

## FC(F)(F)[C@@H]1CCC[C@H](Cl)CN1

conformer: shape | energy above the lowest (kJ/mol)
- 1: F1-C2-C5-C6 -178° | 0.0
- 2: F1-C2-C5-C6 -69° | 12.0
- 3: F1-C2-C5-C6 67° | 15.4
- 4: F1-C2-C5-C6 56° | 23.8
- 5: F1-C2-C5-C6 -48° | 26.3

## FC(F)(F)[C@@H]1CCC[C@@H]2CCC[C@@H]2C1

- 1: F1-C2-C5-C6 64° | 0.0
- 2: F1-C2-C5-C6 -174° | 6.9
- 3: F1-C2-C5-C6 -54° | 7.3
- 4: F1-C2-C5-C6 -173° | 12.0
- 5: F1-C2-C5-C6 180° | 14.7

## FC(F)(F)[C@@H]1CCC[C@@H]2CCC[C@H]2C1

- 1: F1-C2-C5-C6 179° | 0.0
- 2: F1-C2-C5-C6 68° | 2.1
- 3: F1-C2-C5-C6 -171° | 12.7
- 4: F1-C2-C5-C6 179° | 16.8

## FC(F)(F)[C@@H]1CCC[C@H]2CCC[C@@H]2C1

- 1: F1-C2-C5-C6 -178° | 0.0
- 2: F1-C2-C5-C6 -50° | 4.3

## FC(F)(F)[C@@H]1CCC[C@@H]2CCCCC[C@@H]21

- 1: F1-C2-C5-C6 52°; C2 on C5 equatorial; C10 on C9 equatorial; C14 on C15 axial | 0.0
- 2: F1-C2-C5-C6 53°; C2 on C5 equatorial; C10 on C9 equatorial; C14 on C15 axial | 1.7
- 3: F1-C2-C5-C6 -64° | 10.3
- 4: F1-C2-C5-C6 -46°; C2 on C5 axial; C10 on C9 axial; C14 on C15 equatorial | 16.5
- 5: F1-C2-C5-C6 176° | 23.6

## FC(F)(F)[C@@H]1CCC[C@@H]2CCCCC[C@H]21

- 1: F1-C2-C5-C6 -160°; C2 on C5 equatorial; C10 on C9 equatorial; C14 on C15 equatorial | 0.0
- 2: F1-C2-C5-C6 -49°; C2 on C5 equatorial; C10 on C9 equatorial; C14 on C15 equatorial | 8.0
- 3: F1-C2-C5-C6 -62° | 11.1
- 4: F1-C2-C5-C6 -54° | 14.7
- 5: F1-C2-C5-C6 -159° | 17.3